Molecules relaxed and distorted, calculated positions (Å). Atoms in the order of the SMILES, hydrogens last

O=C(/C=C/CCl)OCc1ccc(Cl)cc1

Relaxed:
atom	x (Å)	y (Å)	z (Å)
O1	-1.320	0.964	-1.033
C2	-0.133	1.178	-0.972
C3	0.490	2.456	-0.568
C4	-0.288	3.484	-0.233
C5	0.162	4.838	0.195
Cl6	1.928	5.035	0.258
O7	0.812	0.270	-1.274
C8	0.321	-1.033	-1.656
C9	0.062	-1.894	-0.456
C10	1.109	-2.607	0.128
C11	0.895	-3.397	1.249
C12	-0.384	-3.471	1.785
Cl13	-0.664	-4.459	3.179
C14	-1.443	-2.773	1.220
C15	-1.212	-1.983	0.100
H16	1.567	2.515	-0.557
H17	-1.364	3.347	-0.267
H18	-0.216	5.595	-0.489
H19	-0.217	5.063	1.190
H20	1.119	-1.448	-2.265
H21	-0.577	-0.909	-2.255
H22	2.101	-2.546	-0.299
H23	1.702	-3.954	1.702
H24	-2.429	-2.847	1.654
H25	-2.024	-1.422	-0.340

7.8 kcal/mol higher:
atom	x (Å)	y (Å)	z (Å)
O1	-1.320	0.964	-1.033
C2	-0.133	1.178	-0.972
C3	0.490	2.456	-0.568
C4	-0.288	3.484	-0.233
C5	0.162	4.838	0.195
Cl6	1.928	5.035	0.258
O7	0.906	0.180	-1.304
C8	0.321	-1.033	-1.656
C9	0.062	-1.894	-0.456
C10	1.109	-2.607	0.128
C11	0.895	-3.397	1.249
C12	-0.384	-3.471	1.785
Cl13	-0.664	-4.459	3.179
C14	-1.443	-2.773	1.220
C15	-1.212	-1.983	0.100
H16	1.567	2.515	-0.557
H17	-1.364	3.347	-0.267
H18	-0.216	5.595	-0.489
H19	-0.217	5.063	1.190
H20	1.119	-1.448	-2.265
H21	-0.577	-0.909	-2.255
H22	2.101	-2.546	-0.299
H23	1.702	-3.954	1.702
H24	-2.429	-2.847	1.654
H25	-2.024	-1.422	-0.340

C=CBCC1CCC1

Relaxed:
atom	x (Å)	y (Å)	z (Å)
C1	2.476	2.129	-2.456
C2	1.563	1.161	-2.268
B3	1.268	0.607	-0.857
C4	0.260	-0.560	-0.604
C5	-0.259	-0.711	0.812
C6	-1.259	0.338	1.351
C7	-1.959	-0.799	2.127
C8	-1.310	-1.795	1.141
H9	3.019	2.542	-1.615
H10	2.706	2.534	-3.434
H11	1.043	0.783	-3.143
H12	1.885	1.076	0.057
H13	-0.574	-0.530	-1.315
H14	0.827	-1.464	-0.885
H15	0.578	-0.795	1.510
H16	-1.894	0.704	0.543
H17	-0.868	1.186	1.910
H18	-3.044	-0.779	2.198
H19	-1.539	-0.908	3.126
H20	-1.957	-1.963	0.278
H21	-0.964	-2.754	1.520

225.0 kcal/mol higher:
atom	x (Å)	y (Å)	z (Å)
C1	2.406	2.083	-2.236
C2	1.480	1.339	-2.361
B3	1.202	0.598	-0.627
C4	0.034	-0.612	-0.552
C5	-0.310	-0.667	0.806
C6	-1.235	0.473	1.468
C7	-1.938	-0.814	1.918
C8	-1.431	-1.752	1.196
H9	3.103	2.537	-1.658
H10	2.621	2.608	-3.304
H11	1.064	0.645	-3.278
H12	1.833	1.112	0.164
H13	-0.717	-0.680	-1.109
H14	0.729	-1.403	-0.723
H15	0.544	-0.809	1.433
H16	-1.775	0.720	0.547
H17	-1.030	1.232	1.731
H18	-2.945	-0.819	2.276
H19	-1.531	-0.807	3.109
H20	-1.877	-1.898	0.287
H21	-1.047	-2.862	1.672